Calculated effects of one substituent (isolated molecules, 298.15 K, machine-learned potential, ±0.6 kcal/mol):

Bond dissociation enthalpy:

| substituent | molecule | product | bond dissociation enthalpy (kcal/mol) |
| --- | --- | --- | --- |
| propynyl | CC#CCSCc1ccc(C#N)cc1 | [CH2]C#CC + N#Cc1ccc(C[S])cc1 | 64.3 |
| formyl | N#Cc1ccc(CSCC=O)cc1 | N#Cc1ccc(C[S])cc1 + [CH2]C=O | 69.7 |
| H | CSCc1ccc(C#N)cc1 | [CH3] + N#Cc1ccc(C[S])cc1 | 75.3 |
| ethyl | CCCSCc1ccc(C#N)cc1 | [CH2]CC + N#Cc1ccc(C[S])cc1 | 75.8 |
| allyl | C=CCCSCc1ccc(C#N)cc1 | [CH2]CC=C + N#Cc1ccc(C[S])cc1 | 76.0 |
| benzyl | N#Cc1ccc(CSCCc2ccccc2)cc1 | N#Cc1ccc(C[S])cc1 + [CH2]Cc1ccccc1 | 77.9 |

Hydrolysis of the C(=O)-N bond with O:

| substituent | molecule | product | reaction enthalpy (kcal/mol) |
| --- | --- | --- | --- |
| methyl | CC(=O)CCNC(=O)C(C)N | CC(=O)CCN + CC(N)C(=O)O | 7.8 |
| H | CC(=O)CCNC(=O)CN | CC(=O)CCN + NCC(=O)O | 8.2 |
| vinyl | C=CC(N)C(=O)NCCC(C)=O | C=CC(N)C(=O)O + CC(=O)CCN | 8.9 |
| fluoro | CC(=O)CCNC(=O)C(N)F | CC(=O)CCN + NC(F)C(=O)O | 9.6 |
| 4-fluorophenyl | CC(=O)CCNC(=O)C(N)c1ccc(F)cc1 | CC(=O)CCN + NC(C(=O)O)c1ccc(F)cc1 | 10.1 |
| 2-furyl | CC(=O)CCNC(=O)C(N)c1ccco1 | CC(=O)CCN + NC(C(=O)O)c1ccco1 | 10.1 |
| propynyl | CC#CC(N)C(=O)NCCC(C)=O | CC#CC(N)C(=O)O + CC(=O)CCN | 10.1 |

Proton affinity:

| substituent | molecule | product | proton affinity (kcal/mol) |
| --- | --- | --- | --- |
| H | CC(=O)OCCC(F)(F)F | CC(=O)[OH+]CCC(F)(F)F | 177.8 |
| methyl | CC(=O)OC(C)CC(F)(F)F | CC(=O)[OH+]C(C)CC(F)(F)F | 181.1 |
| cyclopropyl | CC(=O)OC(CC(F)(F)F)C1CC1 | CC(=O)[OH+]C(CC(F)(F)F)C1CC1 | 183.1 |
| 2-thienyl | CC(=O)OC(CC(F)(F)F)c1cccs1 | CC(=O)[OH+]C(CC(F)(F)F)c1cccs1 | 183.3 |
| methoxycarbonyl | COC(=O)C(CC(F)(F)F)OC(C)=O | COC(=O)C(CC(F)(F)F)[OH+]C(C)=O | 185.3 |
| 4-methoxyphenyl | COc1ccc(C(CC(F)(F)F)OC(C)=O)cc1 | COc1ccc(C(CC(F)(F)F)[OH+]C(C)=O)cc1 | 185.8 |